Reaction thermochemistry (computed, gas phase, 298.15 K, from a machine-learned potential, ±0.8 kcal/mol):

| reaction | heat of reaction (kcal/mol) |
| --- | --- |
| CCC1CC(c2ccccc2)CCC1=O + CO -> CCC1CC(c2ccccc2)CCC1(O)OC | -9.6 |
| CSc1cccc(OCC(N)=O)c1 + ClCl -> CSc1cc(Cl)cc(OCC(N)=O)c1 + Cl | -29.1 |